Calculated positions (Å), relaxed molecules. Atoms in the order of the SMILES, hydrogens last

CC#CC[C@H](Cl)OC:

atom	x (Å)	y (Å)	z (Å)
C1	2.217	-2.409	-1.066
C2	1.431	-1.591	-0.146
C3	0.776	-0.928	0.619
C4	0.004	-0.092	1.535
C5	-0.580	1.110	0.819
Cl6	-1.282	2.234	2.074
O7	-1.541	0.689	-0.059
C8	-1.984	1.701	-0.950
H9	3.280	-2.216	-0.942
H10	1.948	-2.192	-2.098
H11	2.039	-3.467	-0.886
H12	0.636	0.262	2.348
H13	-0.821	-0.653	1.973
H14	0.188	1.709	0.327
H15	-2.499	2.493	-0.407
H16	-2.670	1.224	-1.643
H17	-1.140	2.123	-1.499

Triple bond: C2#C3

Angles: C1–C2–C3 179°, C2–C3–C4 178°, C3–C4–C5 111°, C4–C5–Cl6 108°, C4–C5–O7 109°, Cl6–C5–O7 111°, C5–O7–C8 114°

C5 [C@H]: H14, Cl6, O7 anticlockwise seen from C4

C[S@](=O)[C@H]1CC[C@@H](C2CC2)C1=O:

atom	x (Å)	y (Å)	z (Å)
C1	-2.879	-0.851	1.997
S2	-1.193	-1.441	1.861
O3	-0.777	-1.897	3.208
C4	-0.433	0.217	1.624
C5	1.077	0.082	1.788
C6	1.561	-0.340	0.396
C7	0.706	0.492	-0.563
C8	0.570	-0.028	-1.963
C9	0.291	0.925	-3.084
C10	1.644	0.279	-2.969
C11	-0.628	0.622	0.166
O12	-1.677	0.956	-0.327
H13	-2.946	-0.237	2.893
H14	-3.514	-1.728	2.093
H15	-3.129	-0.281	1.105
H16	-0.925	0.892	2.322
H17	1.492	1.057	2.050
H18	1.339	-0.618	2.580
H19	2.627	-0.182	0.252
H20	1.357	-1.402	0.237
H21	1.116	1.511	-0.599
H22	0.108	-1.005	-2.035
H23	-0.364	0.597	-3.876
H24	0.207	1.972	-2.832
H25	2.471	0.893	-2.642
H26	1.902	-0.487	-3.683

Double bonds: S2=O3, C11=O12

Angles: C1–S2–O3 107°, C1–S2–C4 96°, O3–S2–C4 106°, S2–C4–C5 108°, S2–C4–C11 108°, C5–C4–C11 105°, C4–C5–C6 104°, C5–C6–C7 104°, C6–C7–C8 117°, C6–C7–C11 104°, C8–C7–C11 113°, C7–C8–C9 120°, C7–C8–C10 119°, C9–C8–C10 60°, C8–C9–C10 60°, C8–C10–C9 60°, C4–C11–C7 109°, C4–C11–O12 125°, C7–C11–O12 126°

C7 [C@@H]: H21, C8, C11 clockwise seen from C6

NC(=O)CC(=C=O)C=O:

atom	x (Å)	y (Å)	z (Å)
N1	-0.951	-2.303	0.695
C2	-0.502	-1.037	0.810
O3	-0.440	-0.453	1.880
C4	-0.068	-0.369	-0.472
C5	0.413	1.019	-0.208
C6	0.451	1.591	1.001
O7	0.569	2.269	1.925
C8	0.878	1.839	-1.313
O9	0.893	1.438	-2.461
H10	-1.018	-2.759	-0.194
H11	-1.268	-2.779	1.521
H12	0.719	-0.958	-0.948
H13	-0.900	-0.351	-1.179
H14	1.221	2.854	-1.056

Double bonds: C2=O3, C5=C6, C6=O7, C8=O9

Angles: N1–C2–O3 123°, N1–C2–C4 116°, O3–C2–C4 121°, C2–C4–C5 111°, C4–C5–C6 125°, C4–C5–C8 120°, C6–C5–C8 116°, C5–C6–O7 168°, C5–C8–O9 122°

CC(C)/C=C(/O)CN:

atom	x (Å)	y (Å)	z (Å)
C1	-0.126	-2.375	-0.415
C2	-0.719	-0.968	-0.360
C3	-2.246	-1.041	-0.353
C4	-0.221	-0.238	0.852
C5	0.449	0.917	0.879
O6	0.791	1.482	2.075
C7	0.860	1.754	-0.303
N8	2.180	2.335	-0.030
H9	-0.482	-2.916	-1.292
H10	0.963	-2.342	-0.446
H11	-0.417	-2.941	0.470
H12	-0.413	-0.434	-1.262
H13	-2.687	-0.046	-0.343
H14	-2.615	-1.577	-1.227
H15	-2.592	-1.570	0.536
H16	-0.449	-0.689	1.812
H17	1.477	2.131	1.861
H18	0.158	2.585	-0.401
H19	0.817	1.170	-1.222
H20	2.909	1.650	-0.184
H21	2.363	3.116	-0.642

Double bond: C4=C5

Angles: C1–C2–C3 110°, C1–C2–C4 110°, C3–C2–C4 111°, C2–C4–C5 127°, C4–C5–O6 120°, C4–C5–C7 127°, O6–C5–C7 113°, C5–C7–N8 109°

C4=C5 E: C2 and O6 on opposite sides

COC(=O)[C@H](N)CC(F)F:

atom	x (Å)	y (Å)	z (Å)
C1	-1.675	-2.651	0.305
O2	-0.816	-1.637	-0.233
C3	-0.114	-0.960	0.684
O4	-0.172	-1.172	1.868
C5	0.735	0.130	0.046
N6	1.732	0.673	0.950
C7	-0.187	1.247	-0.439
C8	0.570	2.275	-1.236
F9	1.042	1.707	-2.382
F10	-0.275	3.274	-1.609
H11	-2.366	-2.217	1.020
H12	-2.206	-3.064	-0.545
H13	-1.085	-3.418	0.799
H14	1.235	-0.303	-0.821
H15	2.480	0.007	1.082
H16	1.311	0.796	1.864
H17	-0.638	1.748	0.419
H18	-0.983	0.852	-1.069
H19	1.412	2.711	-0.706

Double bond: C3=O4

Angles: C1–O2–C3 115°, O2–C3–O4 124°, O2–C3–C5 112°, O4–C3–C5 124°, C3–C5–N6 113°, C3–C5–C7 109°, N6–C5–C7 110°, C5–C7–C8 111°, C7–C8–F9 110°, C7–C8–F10 110°, F9–C8–F10 107°

C5 [C@H]: H14, N6, C7 anticlockwise seen from C3

C=C[C@H](C)C[C@@H](C=C)c1ccc(F)cc1:

atom	x (Å)	y (Å)	z (Å)
C1	1.370	1.085	2.493
C2	1.019	1.838	1.450
C3	1.207	1.453	0.014
C4	2.129	2.450	-0.686
C5	-0.137	1.382	-0.716
C6	-1.102	0.329	-0.153
C7	-2.404	0.364	-0.902
C8	-3.569	0.721	-0.363
C9	-0.504	-1.061	-0.182
C10	-0.041	-1.626	-1.372
C11	0.497	-2.907	-1.401
C12	0.568	-3.620	-0.218
F13	1.090	-4.859	-0.237
C14	0.122	-3.099	0.981
C15	-0.415	-1.815	0.986
H16	1.817	0.111	2.351
H17	1.221	1.424	3.509
H18	0.568	2.812	1.626
H19	1.671	0.464	-0.015
H20	2.277	2.173	-1.729
H21	1.699	3.452	-0.661
H22	3.102	2.490	-0.198
H23	0.046	1.181	-1.775
H24	-0.626	2.360	-0.667
H25	-1.305	0.579	0.891
H26	-2.365	0.082	-1.949
H27	-4.479	0.736	-0.945
H28	-3.639	1.002	0.680
H29	-0.099	-1.064	-2.296
H30	0.855	-3.352	-2.318
H31	0.194	-3.689	1.882
H32	-0.766	-1.391	1.917

Double bonds: C1=C2, C7=C8
Aromatic bonds: C9:C10, C9:C15, C10:C11, C11:C12, C12:C14, C14:C15

Angles: C1–C2–C3 125°, C2–C3–C4 110°, C2–C3–C5 111°, C4–C3–C5 110°, C3–C5–C6 114°, C5–C6–C7 110°, C5–C6–C9 112°, C7–C6–C9 111°, C6–C7–C8 124°, C6–C9–C10 121°, C6–C9–C15 120°, C10–C9–C15 118°, C9–C10–C11 121°, C10–C11–C12 119°, C11–C12–F13 119°, C11–C12–C14 122°, F13–C12–C14 119°, C12–C14–C15 118°, C9–C15–C14 121°

C3 [C@H]: H19, C4, C5 anticlockwise seen from C2
C6 [C@@H]: H25, C7, C9 clockwise seen from C5

CC(C)(C)COC(=O)OCCC#N:

atom	x (Å)	y (Å)	z (Å)
C1	-0.942	-1.229	2.277
C2	-0.211	-2.000	1.183
C3	1.233	-2.262	1.600
C4	-0.923	-3.327	0.924
C5	-0.246	-1.220	-0.118
O6	0.412	0.046	0.089
C7	0.390	0.856	-0.957
O8	-0.114	0.631	-2.028
O9	1.026	1.985	-0.620
C10	1.081	2.969	-1.654
C11	-0.251	3.706	-1.750
C12	-0.157	4.806	-2.706
N13	-0.047	5.667	-3.467
H14	-0.947	-1.806	3.203
H15	-0.459	-0.273	2.473
H16	-1.979	-1.038	1.994
H17	1.769	-2.810	0.823
H18	1.762	-1.329	1.787
H19	1.258	-2.859	2.512
H20	-0.940	-3.924	1.835
H21	-0.413	-3.905	0.152
H22	-1.954	-3.167	0.605
H23	0.272	-1.754	-0.916
H24	-1.272	-1.030	-0.439
H25	1.875	3.646	-1.356
H26	1.328	2.501	-2.602
H27	-1.029	3.017	-2.073
H28	-0.521	4.106	-0.773

Double bond: C7=O8
Triple bond: C12#N13

Angles: C1–C2–C3 110°, C1–C2–C4 110°, C1–C2–C5 110°, C3–C2–C4 110°, C3–C2–C5 110°, C4–C2–C5 107°, C2–C5–O6 109°, C5–O6–C7 115°, O6–C7–O8 127°, O6–C7–O9 108°, O8–C7–O9 125°, C7–O9–C10 115°, O9–C10–C11 110°, C10–C11–C12 110°, C11–C12–N13 178°

C=CC/C=C/C=C/C=C/NC(C)=O:

atom	x (Å)	y (Å)	z (Å)
C1	-5.206	1.372	3.754
C2	-4.493	1.455	2.632
C3	-3.144	2.110	2.534
C4	-2.078	1.119	2.175
C5	-1.345	1.166	1.053
C6	-0.333	0.190	0.710
C7	0.409	0.244	-0.414
C8	1.416	-0.728	-0.763
C9	2.141	-0.647	-1.890
N10	3.117	-1.568	-2.248
C11	3.848	-1.459	-3.405
C12	4.897	-2.525	-3.602
O13	3.674	-0.556	-4.198
H14	-4.845	1.804	4.679
H15	-6.165	0.875	3.777
H16	-4.874	1.007	1.721
H17	-3.166	2.897	1.777
H18	-2.911	2.580	3.493
H19	-1.920	0.303	2.874
H20	-1.505	1.977	0.349
H21	-0.176	-0.627	1.408
H22	0.250	1.062	-1.110
H23	1.580	-1.551	-0.074
H24	2.018	0.149	-2.610
H25	3.305	-2.338	-1.631
H26	5.872	-2.098	-3.368
H27	4.737	-3.399	-2.975
H28	4.900	-2.819	-4.646

Double bonds: C1=C2, C4=C5, C6=C7, C8=C9, C11=O13

Angles: C1–C2–C3 124°, C2–C3–C4 111°, C3–C4–C5 124°, C4–C5–C6 124°, C5–C6–C7 124°, C6–C7–C8 124°, C7–C8–C9 123°, C8–C9–N10 124°, C9–N10–C11 123°, N10–C11–C12 115°, N10–C11–O13 122°, C12–C11–O13 123°

C4=C5 E: C3 and C6 on opposite sides
C6=C7 E: C5 and C8 on opposite sides
C8=C9 E: C7 and N10 on opposite sides